**Reaction thermochemistry, calculated (gas phase, 298.15 K, ±2 to 4 kJ/mol)**

{"reaction": "C#CC1CCC1=O + O = C#CC1CCC1(O)O", "type": "hydration of the carbonyl group", "reaction_enthalpy_kj_per_mol": -32}
{"reaction": "C#CC1CCC1=O + CN = C#CC1CCC1=NC + O", "type": "imine formation with methylamine", "reaction_enthalpy_kj_per_mol": -5}
{"reaction": "C#CC1CCC1=O + CO = C#CC1CCC1(O)OC", "type": "addition of methanol to the carbonyl group", "reaction_enthalpy_kj_per_mol": -51}
{"reaction": "C#CC1CCC1=O + [H][H] = C#CC1CCC1O", "type": "hydrogenation of the C=O bond", "reaction_enthalpy_kj_per_mol": -67}
{"reaction": "C#CC1CCC1=O + [H][H] = C=CC1CCC1=O", "type": "hydrogenation of the C#C bond to C=C", "reaction_enthalpy_kj_per_mol": -172}
{"reaction": "C#CC1CCC1=O + ClCl = C#CC1CC(Cl)C1=O + Cl", "type": "chlorination of a saturated carbon", "reaction_enthalpy_kj_per_mol": -113}
{"reaction": "C#CC1CCC1=O + NO = C#CC1CCC1=NO + O", "type": "oxime formation", "reaction_enthalpy_kj_per_mol": -31}
{"reaction": "C#CC1CCC1=O + C#N = C#CC1CCC1(O)C#N", "type": "addition of hydrogen cyanide to the carbonyl group", "reaction_enthalpy_kj_per_mol": -51}
{"reaction": "O=CN1CCOC([N+](=O)[O-])C1 + ClCl = O=CN1CCOC([N+](=O)[O-])C1Cl + Cl", "type": "chlorination of a saturated carbon", "reaction_enthalpy_kj_per_mol": -121}
{"reaction": "O=CN1CCOC([N+](=O)[O-])C1 + 3 [H][H] = NC1CN(C=O)CCO1 + 2 O", "type": "reduction of the nitro group with hydrogen", "reaction_enthalpy_kj_per_mol": -469}
{"reaction": "O=CN1CCOC([N+](=O)[O-])C1 + ClCl = O=CN1CCOC(Cl)([N+](=O)[O-])C1 + Cl", "type": "chlorination of a saturated carbon", "reaction_enthalpy_kj_per_mol": -115}
{"reaction": "O=CN1CCOC([N+](=O)[O-])C1 + OO = O=C(O)N1CCOC([N+](=O)[O-])C1 + O", "type": "oxidation of the C(=O)-H group with hydrogen peroxide", "reaction_enthalpy_kj_per_mol": -348}
{"reaction": "CS(=O)(=O)CC(=O)NCN + C = CCS(C)(=O)=O + NCNC=O", "type": "exchange of groups with methane", "reaction_enthalpy_kj_per_mol": 36}
{"reaction": "CS(=O)(=O)CC(=O)NCN + ClCl = NCNC(=O)CS(=O)(=O)CCl + Cl", "type": "chlorination of a saturated carbon", "reaction_enthalpy_kj_per_mol": -89}
{"reaction": "CS(=O)(=O)CC(=O)NCN + O = CS(=O)(=O)CC(=O)O + NCN", "type": "hydrolysis of the C(=O)-N bond", "reaction_enthalpy_kj_per_mol": 44}
{"reaction": "CS(=O)(=O)CC(=O)NCN + ClCl = CS(=O)(=O)C(Cl)C(=O)NCN + Cl", "type": "chlorination of a saturated carbon", "reaction_enthalpy_kj_per_mol": -94}
{"reaction": "CN1CCC(S(C)(=O)=O)C1 + ClCl = CN1CCC(S(=O)(=O)CCl)C1 + Cl", "type": "chlorination of a saturated carbon", "reaction_enthalpy_kj_per_mol": -94}
{"reaction": "CN1CCC(S(C)(=O)=O)C1 + ClCl = CN1CCC(Cl)(S(C)(=O)=O)C1 + Cl", "type": "chlorination of a saturated carbon", "reaction_enthalpy_kj_per_mol": -110}
{"reaction": "C#CCC=CSCC=C + O = C#CCC=CSCCCO", "type": "addition of water to the C=C bond", "reaction_enthalpy_kj_per_mol": -37}
{"reaction": "C#CCC=CSCC=C + OO = C#CCC=CS(=O)CC=C + O", "type": "oxidation of the sulfur atom with hydrogen peroxide", "reaction_enthalpy_kj_per_mol": -213}
{"reaction": "C#CCC=CSCC=C + C = C#C + C=CCSC=CCC", "type": "exchange of groups with methane", "reaction_enthalpy_kj_per_mol": 27}
{"reaction": "C#CCC=CSCC=C + [H][H] = C=CCC=CSCC=C", "type": "hydrogenation of the C#C bond to C=C", "reaction_enthalpy_kj_per_mol": -169}
{"reaction": "C#CCC=CSCC=C + Br = C#CCC=CSCC(C)Br", "type": "addition of hydrogen bromide to the C=C bond", "reaction_enthalpy_kj_per_mol": -82}
{"reaction": "C#CCC=CSCC=C + [H][H] = C#CCC=CSCCC", "type": "hydrogenation of the C=C bond", "reaction_enthalpy_kj_per_mol": -126}
{"reaction": "C#CCC=CSCC=C + C=CC=C = C#CCC1CC=CCC1SCC=C", "type": "Diels-Alder reaction with 1,3-butadiene", "reaction_enthalpy_kj_per_mol": -166}
{"reaction": "C#CCC=CSCC=C + BrBr = C#CCC=CSCC(Br)CBr", "type": "addition of bromine to the C=C bond", "reaction_enthalpy_kj_per_mol": -120}
{"reaction": "COC(=O)c1cc2ccc(S(C)(=O)=O)cc2o1 + C = COC=O + Cc1cc2ccc(S(C)(=O)=O)cc2o1", "type": "exchange of groups with methane", "reaction_enthalpy_kj_per_mol": 15}
{"reaction": "COC(=O)c1cc2ccc(S(C)(=O)=O)cc2o1 + O[N+](=O)[O-] = COC(=O)c1cc2c([N+](=O)[O-])cc(S(C)(=O)=O)cc2o1 + O", "type": "nitration of the aromatic ring with nitric acid", "reaction_enthalpy_kj_per_mol": -114}
{"reaction": "COC(=O)c1cc2ccc(S(C)(=O)=O)cc2o1 + ClCl = COC(=O)c1cc2ccc(S(=O)(=O)CCl)cc2o1 + Cl", "type": "chlorination of a saturated carbon", "reaction_enthalpy_kj_per_mol": -97}
{"reaction": "COC(=O)c1cc2ccc(S(C)(=O)=O)cc2o1 + ClCl = COC(=O)c1cc2cc(Cl)c(S(C)(=O)=O)cc2o1 + Cl", "type": "chlorination of the aromatic ring", "reaction_enthalpy_kj_per_mol": -103}
{"reaction": "COC(=O)c1cc2ccc(S(C)(=O)=O)cc2o1 + ClCl = CS(=O)(=O)c1ccc2cc(C(=O)OCCl)oc2c1 + Cl", "type": "chlorination of a saturated carbon", "reaction_enthalpy_kj_per_mol": -115}
{"reaction": "COC(=O)c1cc2ccc(S(C)(=O)=O)cc2o1 + O[N+](=O)[O-] = COC(=O)c1oc2cc(S(C)(=O)=O)ccc2c1[N+](=O)[O-] + O", "type": "nitration of the aromatic ring with nitric acid", "reaction_enthalpy_kj_per_mol": -81}
{"reaction": "COC(=O)c1cc2ccc(S(C)(=O)=O)cc2o1 + ClCl = COC(=O)c1cc2ccc(S(C)(=O)=O)c(Cl)c2o1 + Cl", "type": "chlorination of the aromatic ring", "reaction_enthalpy_kj_per_mol": -99}
{"reaction": "COC(=O)c1cc2ccc(S(C)(=O)=O)cc2o1 + O = CO + CS(=O)(=O)c1ccc2cc(C(=O)O)oc2c1", "type": "hydrolysis of the C(=O)-O bond", "reaction_enthalpy_kj_per_mol": 23}
{"reaction": "COc1cccc(NCC(C)C)c1 + O[N+](=O)[O-] = COc1cccc(NCC(C)C)c1[N+](=O)[O-] + O", "type": "nitration of the aromatic ring with nitric acid", "reaction_enthalpy_kj_per_mol": -112}
{"reaction": "COc1cccc(NCC(C)C)c1 + O[N+](=O)[O-] = COc1cc(NCC(C)C)ccc1[N+](=O)[O-] + O", "type": "nitration of the aromatic ring with nitric acid", "reaction_enthalpy_kj_per_mol": -112}
{"reaction": "COc1cccc(NCC(C)C)c1 + C = CCC + CCNc1cccc(OC)c1", "type": "exchange of groups with methane", "reaction_enthalpy_kj_per_mol": 19}
{"reaction": "COc1cccc(NCC(C)C)c1 + ClCl = COc1cc(NCC(C)C)ccc1Cl + Cl", "type": "chlorination of the aromatic ring", "reaction_enthalpy_kj_per_mol": -113}
{"reaction": "COc1cccc(NCC(C)C)c1 + ClCl = COc1ccc(Cl)c(NCC(C)C)c1 + Cl", "type": "chlorination of the aromatic ring", "reaction_enthalpy_kj_per_mol": -128}
{"reaction": "COc1cccc(NCC(C)C)c1 + ClCl = COc1cccc(NCC(C)CCl)c1 + Cl", "type": "chlorination of a saturated carbon", "reaction_enthalpy_kj_per_mol": -119}
{"reaction": "COc1cccc(NCC(C)C)c1 + ClCl = COc1cccc(NCC(C)(C)Cl)c1 + Cl", "type": "chlorination of a saturated carbon", "reaction_enthalpy_kj_per_mol": -142}
{"reaction": "CC(C)(C)CC(=O)OCc1ccccc1 + O = CC(C)(C)CC(=O)O + OCc1ccccc1", "type": "hydrolysis of the C(=O)-O bond", "reaction_enthalpy_kj_per_mol": 22}
{"reaction": "CC(C)(C)CC(=O)OCc1ccccc1 + ClCl = CC(C)(C)CC(=O)OC(Cl)c1ccccc1 + Cl", "type": "chlorination of a saturated carbon", "reaction_enthalpy_kj_per_mol": -121}
{"reaction": "CC(C)(C)CC(=O)OCc1ccccc1 + O[N+](=O)[O-] = CC(C)(C)CC(=O)OCc1ccc([N+](=O)[O-])cc1 + O", "type": "nitration of the aromatic ring with nitric acid", "reaction_enthalpy_kj_per_mol": -123}
{"reaction": "CC(C)(C)CC(=O)OCc1ccccc1 + C = CC(=O)OCc1ccccc1 + CC(C)(C)C", "type": "exchange of groups with methane", "reaction_enthalpy_kj_per_mol": 11}
{"reaction": "CC(C)(C)CC(=O)OCc1ccccc1 + ClCl = CC(C)(C)C(Cl)C(=O)OCc1ccccc1 + Cl", "type": "chlorination of a saturated carbon", "reaction_enthalpy_kj_per_mol": -111}
{"reaction": "CC(C)(C)CC(=O)OCc1ccccc1 + ClCl = CC(C)(C)CC(=O)OCc1ccc(Cl)cc1 + Cl", "type": "chlorination of the aromatic ring", "reaction_enthalpy_kj_per_mol": -119}
{"reaction": "CC(C)(C)CC(=O)OCc1ccccc1 + O[N+](=O)[O-] = CC(C)(C)CC(=O)OCc1ccccc1[N+](=O)[O-] + O", "type": "nitration of the aromatic ring with nitric acid", "reaction_enthalpy_kj_per_mol": -117}
{"reaction": "CC(C)(C)CC(=O)OCc1ccccc1 + ClCl = CC(C)(C)CC(=O)OCc1cccc(Cl)c1 + Cl", "type": "chlorination of the aromatic ring", "reaction_enthalpy_kj_per_mol": -123}